Calculated positions (Å), displacements from the relaxed shape (Å), forces (eV/Å, ±0.009) and work on the way back, half of force times distance (eV), distorted molecules. Atoms in the order of the SMILES, hydrogens last

C=C(/C=C\OC(C)=O)CCl:

19
positions, displacements, forces, work
C -1.733 0.971 2.683 -0.075 0.094 -0.003 0.276 -3.075 -0.310 0.154
C -1.017 0.504 1.600 -0.044 0.020 -0.003 1.271 2.418 0.824 0.005
C -0.126 1.491 0.895 0.040 0.038 0.029 -4.764 -1.385 5.455 0.042
C 0.498 1.325 -0.158 0.006 0.014 0.130 4.335 -0.086 -9.818 0.626
O 0.407 0.192 -1.131 -0.047 0.052 -0.125 -4.558 -0.587 5.781 0.269
C 1.318 -0.083 -1.915 -0.061 -0.073 0.085 7.337 3.221 -6.315 0.610
C 1.386 -1.423 -2.698 0.160 -0.067 -0.065 -17.853 1.793 13.216 1.918
O 2.160 0.838 -2.301 -0.020 0.007 -0.011 -2.340 -3.233 1.597 -0.003
C -0.958 -0.913 1.211 0.089 0.038 0.031 -5.550 -0.795 -3.198 0.312
Cl 0.333 -1.907 1.466 -0.177 -0.106 -0.002 3.596 -1.334 0.618 0.248
H -1.575 1.968 3.104 0.061 0.062 0.085 -0.455 -0.438 -0.341 0.042
H -2.324 0.129 3.234 -0.073 -0.048 -0.025 0.904 2.092 -0.753 0.074
H -0.238 2.463 1.294 -0.154 0.029 -0.023 0.640 0.957 0.316 0.039
H 1.019 2.029 -0.845 -0.066 -0.067 -0.116 -0.161 0.084 1.603 0.090
H 0.197 -1.514 -3.127 -0.042 -0.075 -0.045 3.401 0.126 0.686 0.092
H 1.391 -2.177 -1.960 0.083 -0.053 -0.094 0.408 -1.166 0.548 -0.022
H 1.983 -1.426 -3.283 -0.009 0.062 0.106 12.996 0.018 -12.831 0.738
H -1.339 -1.187 0.046 -0.083 -0.126 -0.076 0.982 1.407 2.989 0.243
H -1.729 -1.378 1.816 0.064 0.100 0.050 -0.466 -0.015 -0.067 0.017

Sum of the work: 5.494 eV. Energy above the relaxed shape: 5.141 eV

Nc1ccc(CC#COc2ccccc2)cc1:

30
positions, displacements, forces, work
N -5.840 -0.093 0.718 0.000 0.000 0.000 0.134 0.098 0.065 0.000
C -4.547 -0.537 0.422 0.000 0.000 0.000 -0.667 -1.395 -0.497 0.000
C -3.444 0.296 0.612 0.000 0.000 0.000 1.701 -0.134 -0.302 0.000
C -2.168 -0.130 0.266 0.000 0.000 0.000 -0.330 -2.820 -1.195 0.000
C -1.913 -1.642 -0.391 0.042 -0.251 -0.110 -1.557 10.928 4.904 1.674
C -0.583 -1.868 -0.710 0.000 0.000 0.000 3.072 -2.580 -1.677 0.000
C 0.532 -1.203 -0.036 0.000 0.000 0.000 -0.463 0.155 0.234 0.000
C 1.443 -0.654 0.525 0.000 0.000 0.000 0.034 0.013 0.021 0.000
O 2.420 -0.095 1.194 0.000 0.000 0.000 -0.058 -0.066 -0.046 0.000
C 3.296 0.725 0.491 0.000 0.000 0.000 0.018 0.037 -0.059 0.000
C 4.336 1.259 1.237 0.000 0.000 0.000 -0.001 -0.014 0.038 0.000
C 5.256 2.086 0.610 0.000 0.000 0.000 0.033 0.033 -0.016 0.000
C 5.133 2.376 -0.747 0.000 0.000 0.000 -0.010 -0.012 0.014 0.000
C 4.082 1.831 -1.473 0.000 0.000 0.000 0.011 0.009 0.003 0.000
C 3.150 0.998 -0.859 0.000 0.000 0.000 0.004 -0.018 0.053 0.000
C -3.060 -2.219 -0.469 0.000 0.000 0.000 -1.675 -4.375 -1.515 0.000
C -4.338 -1.804 -0.126 0.000 0.000 0.000 -0.789 1.299 0.650 0.000
H -5.871 0.626 1.422 0.000 0.000 0.000 -0.003 0.003 0.003 0.000
H -6.486 -0.833 0.933 0.000 0.000 0.000 -0.004 0.003 -0.030 0.000
H -3.587 1.281 1.035 0.000 0.000 0.000 0.043 0.049 0.022 0.000
H -1.324 0.525 0.433 0.000 0.000 0.000 0.063 -0.126 -0.046 0.000
H -0.511 -2.944 -0.540 0.000 0.000 0.000 0.850 -0.379 -0.317 0.000
H -0.470 -1.724 -1.788 0.000 0.000 0.000 0.312 -0.070 -0.105 0.000
H 4.411 1.019 2.288 0.000 0.000 0.000 -0.002 0.000 -0.009 0.000
H 6.071 2.505 1.183 0.000 0.000 0.000 -0.021 -0.010 -0.011 0.000
H 5.852 3.020 -1.232 0.000 0.000 0.000 -0.003 -0.002 0.002 0.000
H 3.979 2.051 -2.525 0.000 0.000 0.000 -0.003 0.002 -0.011 0.000
H 2.328 0.568 -1.412 0.000 0.000 0.000 -0.011 -0.004 -0.020 0.000
H -2.921 -3.208 -0.887 0.000 0.000 0.000 -0.793 -0.630 -0.139 0.000
H -5.182 -2.465 -0.282 0.000 0.000 0.000 0.113 0.005 -0.017 0.000

Sum of the work: 1.674 eV. Energy above the relaxed shape: 1.918 eV

C#CCCC(=O)C[C@@H](O)c1ccc(C#N)cc1:

30
positions, displacements, forces, work
C 5.750 1.042 -2.665 -0.071 -0.010 -0.017 3.265 0.729 -0.040 0.119
C 4.709 0.447 -2.681 -0.050 -0.038 0.005 0.417 1.205 -0.104 0.034
C 3.394 -0.071 -2.656 -0.066 0.113 0.035 2.343 -5.646 -1.466 0.422
C 2.575 0.371 -1.603 -0.020 0.088 -0.077 -0.996 -2.681 4.784 0.292
C 1.283 -0.306 -1.407 0.017 0.120 0.057 -0.674 -6.059 -5.452 0.525
O 0.949 -1.219 -2.284 0.014 0.020 0.021 0.905 3.114 2.595 -0.065
C 0.461 -0.154 -0.264 0.091 -0.072 0.031 -5.358 5.151 -1.104 0.446
C -1.121 -0.740 -0.358 -0.115 -0.004 0.033 4.935 -0.831 -0.688 0.293
O -0.909 -2.171 -0.359 -0.019 -0.028 0.027 -0.346 -0.319 -1.007 0.006
C -1.925 -0.259 0.797 -0.059 0.054 0.026 3.281 -7.219 -1.145 0.307
C -2.129 -1.108 1.859 -0.085 0.041 -0.012 1.416 -2.878 1.572 0.129
C -2.906 -0.662 2.901 -0.100 0.067 -0.052 2.812 -4.076 -0.877 0.254
C -3.308 0.579 2.885 0.089 0.044 -0.055 -4.650 2.335 4.787 0.287
C -4.220 1.001 3.954 -0.032 0.032 -0.100 -2.087 1.662 6.098 0.245
N -4.795 1.319 4.999 0.030 -0.003 0.045 2.814 -1.676 -5.784 0.085
C -3.192 1.390 1.877 0.035 0.014 0.040 0.802 2.297 -4.199 0.054
C -2.517 0.853 0.784 -0.052 -0.093 0.022 -2.603 9.382 -2.933 0.401
H 6.831 1.384 -2.673 0.068 -0.159 -0.050 -2.287 -0.560 0.039 0.034
H 3.618 -1.276 -2.618 0.018 -0.013 0.016 -0.948 2.528 0.327 0.022
H 2.919 -0.046 -3.581 -0.027 -0.055 0.051 -0.809 0.531 -1.742 0.048
H 3.010 0.161 -0.586 -0.101 0.034 -0.011 0.279 0.539 -0.793 0.001
H 2.365 1.339 -1.618 -0.045 -0.018 -0.030 -0.476 4.534 -0.092 0.029
H 0.880 -0.312 0.645 0.016 0.099 0.020 1.352 -0.757 2.711 0.000
H 0.299 1.082 -0.311 0.017 0.076 -0.085 0.306 -2.586 0.563 0.120
H -1.449 -0.324 -1.296 0.035 0.079 0.022 -0.543 -0.225 -0.423 0.023
H -0.393 -2.525 -1.165 0.008 -0.160 0.020 -1.180 1.830 1.641 0.135
H -1.592 -2.137 1.980 0.002 -0.008 0.113 -1.213 2.087 -0.694 0.049
H -2.986 -1.300 3.717 -0.037 0.075 -0.089 -0.605 -0.759 1.391 0.079
H -3.608 2.383 1.818 0.089 0.035 -0.011 -0.079 -0.095 0.201 0.006
H -2.439 1.563 -0.158 -0.094 -0.029 -0.061 -0.073 -1.559 1.833 0.030

Sum of the work: 4.409 eV. Energy above the relaxed shape: 4.450 eV

CC(=O)N[C@@H]1CC[C@@H](Oc2ccccc2)C1=O:

32
positions, displacements, forces, work
C -0.487 -3.200 -3.171 -0.068 0.020 -0.044 4.366 1.312 4.315 0.230
C -0.764 -2.379 -1.859 -0.071 -0.051 0.088 -0.201 5.072 -1.706 0.197
O -0.781 -1.082 -2.000 -0.053 0.028 0.037 -0.089 -3.960 0.764 0.039
N -0.957 -2.880 -0.603 -0.048 0.066 0.153 1.101 -4.954 -5.935 0.644
C -1.086 -2.038 0.467 -0.015 0.112 0.031 -6.070 -5.451 2.592 0.220
C -2.518 -1.371 0.642 -0.112 0.038 0.068 0.711 -0.795 -3.693 0.180
C -2.124 -0.199 1.400 -0.073 -0.028 -0.006 3.741 0.673 2.801 0.154
C -0.573 0.325 0.805 0.149 0.047 -0.009 -4.675 -3.245 2.119 0.434
O 0.011 1.116 1.718 0.043 -0.010 0.022 1.634 0.625 -0.075 -0.031
C 1.000 1.981 1.179 0.093 0.008 0.010 -3.167 -1.172 1.846 0.143
C 1.377 2.967 2.039 0.010 0.004 0.004 1.411 -0.231 -2.905 -0.001
C 2.334 3.828 1.439 0.023 -0.050 -0.157 -4.198 2.378 16.008 1.364
C 2.773 3.839 0.331 -0.025 0.020 0.038 5.624 -2.124 -13.970 0.357
C 2.415 2.689 -0.548 0.079 -0.137 0.011 -2.164 3.282 1.464 0.302
C 1.305 1.903 -0.161 -0.089 0.010 -0.029 6.289 9.506 6.709 0.330
C -0.183 -1.037 0.491 -0.175 0.004 -0.048 13.721 1.315 2.197 1.251
O 1.185 -1.387 0.567 0.006 -0.161 0.068 -6.787 1.763 -0.672 0.185
H -1.089 -3.006 -3.941 0.050 -0.014 -0.031 -2.766 0.900 -2.525 0.036
H 0.574 -2.856 -3.502 0.000 0.132 0.004 -1.734 -0.674 0.693 0.043
H -0.447 -4.209 -2.901 0.027 0.069 -0.019 0.055 -1.726 -0.100 0.058
H -0.745 -3.941 -0.630 0.001 -0.009 0.049 -0.625 2.613 1.122 -0.015
H -1.087 -2.878 1.275 -0.176 -0.075 -0.020 0.762 2.246 -0.168 0.150
H -3.214 -2.025 1.165 -0.040 -0.001 0.128 -0.058 0.036 -0.401 0.025
H -2.838 -1.096 -0.485 -0.090 0.013 -0.071 0.255 -0.593 2.668 0.110
H -2.709 0.624 1.231 0.099 0.017 -0.131 -1.689 1.981 0.446 0.096
H -1.887 -0.471 2.530 0.007 -0.033 0.076 -0.796 0.880 -2.187 0.100
H -0.852 0.723 -0.084 0.044 -0.038 0.068 -0.629 2.026 -2.723 0.145
H 0.969 3.118 2.991 -0.003 0.121 -0.049 -0.265 -0.065 1.107 0.031
H 2.708 4.553 2.239 0.045 -0.091 -0.034 -0.461 -0.410 -1.388 -0.032
H 3.526 4.579 -0.034 -0.005 0.045 0.015 -0.744 -0.816 0.332 0.014
H 2.615 2.875 -1.569 -0.100 0.114 0.000 0.605 -0.731 -1.042 0.072
H 1.162 1.242 -0.729 0.081 0.137 0.071 -3.160 -9.662 -7.696 1.063

Sum of the work: 7.894 eV. Energy above the relaxed shape: 7.776 eV